## Calculated electron affinities of radicals (gas phase, 298.15 K, ±0.02 eV)

| radical | anion | electron affinity (eV) |
| --- | --- | --- |
| N[N]c1nnccc1S | N[N-]c1nnccc1S | 1.870 |
| NNc1nnccc1[S] | NNc1nnccc1[S-] | 3.090 |
| [NH]Nc1nnn(C=O)n1 | [NH-]Nc1nnn(C=O)n1 | 1.459 |
| N[N]c1nnn(C=O)n1 | N[N-]c1nnn(C=O)n1 | 2.125 |